Bond dissociation enthalpy by substituent, computed (isolated molecules, 298.15 K, machine-learned potential, ±2 kJ/mol)

substituent: molecule | product | bond dissociation enthalpy (kJ/mol)
H: C=C=CCc1ccco1 | [CH]=C=C + [CH2]c1ccco1 | 268
methyl: CC=C=CCc1ccco1 | [CH]=C=CC + [CH2]c1ccco1 | 264
methoxymethyl: COCC=C=CCc1ccco1 | [CH]=C=CCOC + [CH2]c1ccco1 | 268
4-methylphenyl: Cc1ccc(C=C=CCc2ccco2)cc1 | [CH]=C=Cc1ccc(C)cc1 + [CH2]c1ccco1 | 242
phenyl: C(=CCc1ccco1)=Cc1ccccc1 | [CH]=C=Cc1ccccc1 + [CH2]c1ccco1 | 244
bromo: BrC=C=CCc1ccco1 | [CH]=C=CBr + [CH2]c1ccco1 | 264

mercapto: Sc1nc2ccc(Cc3ccccc3)cc2[nH]1 | Sc1nc2ccc(Cc3ccccc3)[c]c2[nH]1 + [H] | 476
amino: Nc1nc2ccc(Cc3ccccc3)cc2[nH]1 | Nc1nc2ccc(Cc3ccccc3)[c]c2[nH]1 + [H] | 475
vinyl: C=Cc1nc2ccc(Cc3ccccc3)cc2[nH]1 | C=Cc1nc2ccc(Cc3ccccc3)[c]c2[nH]1 + [H] | 475
bromo: Brc1nc2ccc(Cc3ccccc3)cc2[nH]1 | Brc1nc2ccc(Cc3ccccc3)[c]c2[nH]1 + [H] | 477
ethynyl: C#Cc1nc2ccc(Cc3ccccc3)cc2[nH]1 | C#Cc1nc2ccc(Cc3ccccc3)[c]c2[nH]1 + [H] | 476
H: c1ccc(Cc2ccc3nc[nH]c3c2)cc1 | [c]1c(Cc2ccccc2)ccc2nc[nH]c12 + [H] | 475
formyl: O=Cc1nc2ccc(Cc3ccccc3)cc2[nH]1 | O=Cc1nc2ccc(Cc3ccccc3)[c]c2[nH]1 + [H] | 477
hydroxy: Oc1nc2ccc(Cc3ccccc3)cc2[nH]1 | Oc1nc2ccc(Cc3ccccc3)[c]c2[nH]1 + [H] | 476
hydroxymethyl: OCc1nc2ccc(Cc3ccccc3)cc2[nH]1 | OCc1nc2ccc(Cc3ccccc3)[c]c2[nH]1 + [H] | 475
fluoro: Fc1nc2ccc(Cc3ccccc3)cc2[nH]1 | Fc1nc2ccc(Cc3ccccc3)[c]c2[nH]1 + [H] | 476
methyl: Cc1nc2ccc(Cc3ccccc3)cc2[nH]1 | Cc1nc2ccc(Cc3ccccc3)[c]c2[nH]1 + [H] | 474
chloro: Clc1nc2ccc(Cc3ccccc3)cc2[nH]1 | Clc1nc2ccc(Cc3ccccc3)[c]c2[nH]1 + [H] | 476
methoxy: COc1nc2ccc(Cc3ccccc3)cc2[nH]1 | COc1nc2ccc(Cc3ccccc3)[c]c2[nH]1 + [H] | 476
aminomethyl: NCc1nc2ccc(Cc3ccccc3)cc2[nH]1 | NCc1nc2ccc(Cc3ccccc3)[c]c2[nH]1 + [H] | 474
ethyl: CCc1nc2ccc(Cc3ccccc3)cc2[nH]1 | CCc1nc2ccc(Cc3ccccc3)[c]c2[nH]1 + [H] | 474
cyano: N#Cc1nc2ccc(Cc3ccccc3)cc2[nH]1 | N#Cc1nc2ccc(Cc3ccccc3)[c]c2[nH]1 + [H] | 478
methylthio: CSc1nc2ccc(Cc3ccccc3)cc2[nH]1 | CSc1nc2ccc(Cc3ccccc3)[c]c2[nH]1 + [H] | 475

nitro: COCC(O)C[N+](=O)[O-] | COCC(O)[CH][N+](=O)[O-] + [H] | 414
hydroxy: COCC(O)CO | COCC(O)[CH]O + [H] | 399
acetyl: COCC(O)CC(C)=O | COCC(O)[CH]C(C)=O + [H] | 396
methylthio: COCC(O)CSC | COCC(O)[CH]SC + [H] | 393
ethyl: CCCC(O)COC | CC[CH]C(O)COC + [H] | 421
vinyl: C=CCC(O)COC | C=C[CH]C(O)COC + [H] | 362
isopropyl: COCC(O)CC(C)C | COCC(O)[CH]C(C)C + [H] | 420
formyl: COCC(O)CC=O | COCC(O)[CH]C=O + [H] | 388
methylsulfonyl: COCC(O)CS(C)(=O)=O | COCC(O)[CH]S(C)(=O)=O + [H] | 429
mercapto: COCC(O)CS | COCC(O)[CH]S + [H] | 394
ethynyl: C#CCC(O)COC | C#C[CH]C(O)COC + [H] | 378
fluoro: COCC(O)CF | COCC(O)[CH]F + [H] | 424
tert-butyl: COCC(O)CC(C)(C)C | COCC(O)[CH]C(C)(C)C + [H] | 417
bromo: COCC(O)CBr | COCC(O)[CH]Br + [H] | 420
phenyl: COCC(O)Cc1ccccc1 | COCC(O)[CH]c1ccccc1 + [H] | 378
amino: COCC(O)CN | COCC(O)[CH]N + [H] | 385
carboxy: COCC(O)CC(=O)O | COCC(O)[CH]C(=O)O + [H] | 403
aminomethyl: COCC(O)CCN | COCC(O)[CH]CN + [H] | 423
dimethylamino: COCC(O)CN(C)C | COCC(O)[CH]N(C)C + [H] | 388
hydroxymethyl: COCC(O)CCO | COCC(O)[CH]CO + [H] | 421
cyclopropyl: COCC(O)CC1CC1 | COCC(O)[CH]C1CC1 + [H] | 410
cyano: COCC(O)CC#N | COCC(O)[CH]C#N + [H] | 396
trifluoromethyl: COCC(O)CC(F)(F)F | COCC(O)[CH]C(F)(F)F + [H] | 430
acetoxy: COCC(O)COC(C)=O | COCC(O)[CH]OC(C)=O + [H] | 418
methoxycarbonyl: COCC(O)CC(=O)OC | COCC(O)[CH]C(=O)OC + [H] | 403
methyl: CCC(O)COC | C[CH]C(O)COC + [H] | 420
methoxy: COCC(O)COC | CO[CH]C(O)COC + [H] | 403
chloro: COCC(O)CCl | COCC(O)[CH]Cl + [H] | 415
acetamido: COCC(O)CNC(C)=O | COCC(O)[CH]NC(C)=O + [H] | 393
H: COCC(C)O | [CH2]C(O)COC + [H] | 430
carbamoyl: COCC(O)CC(N)=O | COCC(O)[CH]C(N)=O + [H] | 406
benzyl: COCC(O)CCc1ccccc1 | COCC(O)[CH]Cc1ccccc1 + [H] | 423